## Proton affinities of CC(=O)NC1CCN(F)C(=O)C1 (calculated, isolated molecules, 298.15 K, machine-learned potential, ±0.5 kcal/mol)

| ion formed | atom | proton affinity (kcal/mol) |
| --- | --- | --- |
| CC(=O)NC1CCN(F)C(=[OH+])C1 | O | 216.8 |
| CC(=[OH+])NC1CCN(F)C(=O)C1 | O | 207.2 |